Conformers (calculated, gas phase, atoms numbered as in the SMILES, hydrogens last, machine-learned potential, ±0.004 eV)

**CO[C@@H]1CC[C@H](O)C[C@H]1NC(C)=O**

| conformer | shape | energy above the lowest (eV) |
| --- | --- | --- |
| 1 | C1-O2-C3-C4 -71°; C5-C6-O7-H23 -168°; C8-C9-N10-C11 -73°; C9-N10-C11-C12 -169°; O2 on C3 equatorial; O7 on C6 axial; N10 on C9 equatorial | 0.000 |
| 2 | C1-O2-C3-C4 60°; C5-C6-O7-H23 -170°; C8-C9-N10-C11 -76°; C9-N10-C11-C12 -172°; O2 on C3 equatorial; O7 on C6 axial; N10 on C9 equatorial | 0.025 |
| 3 | C1-O2-C3-C4 -83°; C5-C6-O7-H23 -49°; C8-C9-N10-C11 67°; C9-N10-C11-C12 171°; O2 on C3 equatorial; O7 on C6 axial; N10 on C9 equatorial | 0.100 |
| 4 | C1-O2-C3-C4 -86°; C5-C6-O7-H23 -53°; C8-C9-N10-C11 -149°; C9-N10-C11-C12 19°; O2 on C3 equatorial; O7 on C6 axial; N10 on C9 equatorial | 0.173 |

**CO[C@@H]1CC[C@@H](S(C)(=O)=O)[C@@H]([N+](=O)[O-])C1**

| conformer | shape | energy above the lowest (eV) |
| --- | --- | --- |
| 1 | C1-O2-C3-C4 -73°; C5-C6-S7-C8 -166°; C6-C11-N12-O13 119°; O2 on C3 axial; S7 on C6 axial; N12 on C11 equatorial | 0.000 |
| 2 | C1-O2-C3-C4 -165°; C5-C6-S7-C8 -126°; C6-C11-N12-O13 -31°; O2 on C3 axial; S7 on C6 axial; N12 on C11 equatorial | 0.014 |
| 3 | C1-O2-C3-C4 -76°; C5-C6-S7-C8 38°; C6-C11-N12-O13 -162°; O2 on C3 equatorial; S7 on C6 equatorial; N12 on C11 axial | 0.072 |
| 4 | C1-O2-C3-C4 -77°; C5-C6-S7-C8 178°; C6-C11-N12-O13 71°; O2 on C3 equatorial; S7 on C6 equatorial; N12 on C11 axial | 0.132 |
| 5 | C1-O2-C3-C4 -157°; C5-C6-S7-C8 178°; C6-C11-N12-O13 72°; O2 on C3 equatorial; S7 on C6 equatorial; N12 on C11 axial | 0.143 |

**CO[C@@H]1CC[C@@H](S)[C@@H](NC(C)=O)C1**

| conformer | shape | energy above the lowest (eV) |
| --- | --- | --- |
| 1 | C1-O2-C3-C4 -178°; C5-C6-S7-H23 59°; C6-C8-N9-C10 -157°; C8-N9-C10-C11 -176°; O2 on C3 axial; S7 on C6 axial; N9 on C8 equatorial | 0.000 |
| 2 | C1-O2-C3-C4 -69°; C5-C6-S7-H23 -158°; C6-C8-N9-C10 -72°; C8-N9-C10-C11 176°; O2 on C3 axial; S7 on C6 axial; N9 on C8 equatorial | 0.057 |
| 3 | C1-O2-C3-C4 -172°; C5-C6-S7-H23 49°; C6-C8-N9-C10 -83°; C8-N9-C10-C11 170°; O2 on C3 axial; S7 on C6 axial; N9 on C8 equatorial | 0.064 |
| 4 | C1-O2-C3-C4 -69°; C5-C6-S7-H23 62°; C6-C8-N9-C10 -150°; C8-N9-C10-C11 -175°; O2 on C3 axial; S7 on C6 axial; N9 on C8 equatorial | 0.076 |
| 5 | C1-O2-C3-C4 -78°; C5-C6-S7-H23 175°; C6-C8-N9-C10 -162°; C8-N9-C10-C11 169°; O2 on C3 equatorial; S7 on C6 equatorial; N9 on C8 axial | 0.128 |

**CO[C@@H]1CC[C@@H](S)[C@H](NC(C)=O)C1**

| conformer | shape | energy above the lowest (eV) |
| --- | --- | --- |
| 1 | C1-O2-C3-C4 -77°; C5-C6-S7-H23 -170°; C6-C8-N9-C10 79°; C8-N9-C10-C11 -180°; O2 on C3 axial; S7 on C6 axial; N9 on C8 axial; hydrogen bond N9-H···O2 2.08 Å | 0.000 |
| 2 | C1-O2-C3-C4 -159°; C5-C6-S7-H23 -172°; C6-C8-N9-C10 79°; C8-N9-C10-C11 -175°; O2 on C3 axial; S7 on C6 axial; N9 on C8 axial; hydrogen bond N9-H···O2 2.10 Å | 0.029 |
| 3 | C1-O2-C3-C4 -165°; C5-C6-S7-H23 69°; C6-C8-N9-C10 162°; C8-N9-C10-C11 -170°; O2 on C3 equatorial; S7 on C6 equatorial; N9 on C8 equatorial | 0.094 |
| 4 | C1-O2-C3-C4 -167°; C5-C6-S7-H23 83°; C6-C8-N9-C10 101°; C8-N9-C10-C11 -175°; O2 on C3 equatorial; S7 on C6 equatorial; N9 on C8 equatorial | 0.115 |
| 5 | C1-O2-C3-C4 -169°; C5-C6-S7-H23 -57°; C6-C8-N9-C10 159°; C8-N9-C10-C11 -174°; O2 on C3 equatorial; S7 on C6 equatorial; N9 on C8 equatorial | 0.118 |

**CO[C@@H]1CC[C@@H](S)[C@@H]([N+](=O)[O-])C1**

| conformer | shape | energy above the lowest (eV) |
| --- | --- | --- |
| 1 | C1-O2-C3-C4 -73°; C5-C6-S7-H22 -164°; C6-C8-N9-O10 133°; O2 on C3 axial; S7 on C6 axial; N9 on C8 equatorial | 0.000 |
| 2 | C1-O2-C3-C4 -167°; C5-C6-S7-H22 -164°; C6-C8-N9-O10 138°; O2 on C3 axial; S7 on C6 axial; N9 on C8 equatorial | 0.005 |
| 3 | C1-O2-C3-C4 -75°; C5-C6-S7-H22 55°; C6-C8-N9-O10 125°; O2 on C3 axial; S7 on C6 axial; N9 on C8 equatorial | 0.052 |
| 4 | C1-O2-C3-C4 -162°; C5-C6-S7-H22 52°; C6-C8-N9-O10 127°; O2 on C3 axial; S7 on C6 axial; N9 on C8 equatorial | 0.056 |
| 5 | C1-O2-C3-C4 -76°; C5-C6-S7-H22 58°; C6-C8-N9-O10 35°; O2 on C3 equatorial; S7 on C6 equatorial; N9 on C8 axial | 0.072 |

**CO[C@@H]1CC[C@H](S)[C@H]([N+](=O)[O-])C1**

| conformer | shape | energy above the lowest (eV) |
| --- | --- | --- |
| 1 | C1-O2-C3-C4 -167°; C5-C6-S7-H22 161°; C6-C8-N9-O10 -132°; O2 on C3 equatorial; S7 on C6 axial; N9 on C8 equatorial | 0.000 |
| 2 | C1-O2-C3-C4 -71°; C5-C6-S7-H22 162°; C6-C8-N9-O10 49°; O2 on C3 equatorial; S7 on C6 axial; N9 on C8 equatorial | 0.007 |
| 3 | C1-O2-C3-C4 -165°; C5-C6-S7-H22 -55°; C6-C8-N9-O10 56°; O2 on C3 equatorial; S7 on C6 axial; N9 on C8 equatorial | 0.031 |
| 4 | C1-O2-C3-C4 60°; C5-C6-S7-H22 163°; C6-C8-N9-O10 -131°; O2 on C3 equatorial; S7 on C6 axial; N9 on C8 equatorial | 0.076 |